# Effects of one substituent (computed, gas phase, 298.15 K, ±0.5 kcal/mol)

## Bond dissociation enthalpy

substituent	molecule	product	bond dissociation enthalpy (kcal/mol)
cyclopropyl	CSc1cncc(C2CC2)c1	CSc1cn[c]c(C2CC2)c1 + [H]	106.5
hydroxy	CSc1cncc(O)c1	CSc1cn[c]c(O)c1 + [H]	106.7
ethyl	CCc1cncc(SC)c1	CCc1[c]ncc(SC)c1 + [H]	107.2
hydroxymethyl	CSc1cncc(CO)c1	CSc1cn[c]c(CO)c1 + [H]	107.6
mercapto	CSc1cncc(S)c1	CSc1cn[c]c(S)c1 + [H]	107.6
benzyl	CSc1cncc(Cc2ccccc2)c1	CSc1cn[c]c(Cc2ccccc2)c1 + [H]	107.9
trifluoromethyl	CSc1cncc(C(F)(F)F)c1	CSc1cn[c]c(C(F)(F)F)c1 + [H]	108.9
carboxy	CSc1cncc(C(=O)O)c1	CSc1cn[c]c(C(=O)O)c1 + [H]	109.3

substituent	molecule	product	bond dissociation enthalpy (kcal/mol)
amino	Cc1ccc(N)[nH]1	CC1=CC=C(N)[N]1 + [H]	76.4
methylthio	CSc1ccc(C)[nH]1	CSC1=CC=C(C)[N]1 + [H]	82.6
cyclopropyl	Cc1ccc(C2CC2)[nH]1	CC1=CC=C(C2CC2)[N]1 + [H]	85.1
hydroxymethyl	Cc1ccc(CO)[nH]1	CC1=CC=C(CO)[N]1 + [H]	88.2
tert-butyl	Cc1ccc(C(C)(C)C)[nH]1	CC1=CC=C(C(C)(C)C)[N]1 + [H]	88.5
aminomethyl	Cc1ccc(CN)[nH]1	CC1=CC=C(CN)[N]1 + [H]	89.8
carbamoyl	Cc1ccc(C(N)=O)[nH]1	CC1=CC=C(C(N)=O)[N]1 + [H]	91.9
carboxy	Cc1ccc(C(=O)O)[nH]1	CC1=CC=C(C(=O)O)[N]1 + [H]	95.1

## Proton affinity

substituent	molecule	product	proton affinity (kcal/mol)
cyano	CCc1cc(C#N)no1	CCc1cc(C#N)[nH+]o1	194.9
fluoro	CCc1cc(F)no1	CCc1cc(F)[nH+]o1	201.8
chloro	CCc1cc(Cl)no1	CCc1cc(Cl)[nH+]o1	205.1
carboxy	CCc1cc(C(=O)O)no1	CCc1cc(C(=O)O)[nH+]o1	205.5
methoxy	CCc1cc(OC)no1	CCc1cc(OC)[nH+]o1	214.8
methyl	CCc1cc(C)no1	CCc1cc(C)[nH+]o1	214.9
hydroxymethyl	CCc1cc(CO)no1	CCc1cc(CO)[nH+]o1	216.4
aminomethyl	CCc1cc(CN)no1	CCc1cc(CN)[nH+]o1	220.6